Geometry and vibrations, calculated (gas phase, Å, at the energy minimum)

**NCc1occ(N)c1/C=C\[C@@]12CCCC[C@H]1COCN2, C15H23N3O2**

43
C15H23N3O2
H 0.436 -1.667 -2.921
C 0.530 -0.989 -0.406
C 1.935 2.183 0.593
H 2.656 -0.965 -2.211
H 0.019 2.553 1.518
O -3.191 -0.649 2.467
H -0.307 -0.735 -4.242
C 2.392 0.026 -2.600
C 0.283 -0.666 -3.333
N -2.909 -1.145 -1.087
C 2.619 1.160 -0.314
H -0.426 2.302 -0.897
H -1.690 -1.699 4.313
H 2.790 0.230 0.235
N -0.437 0.117 -2.355
H 1.545 1.859 -2.016
H -1.319 1.095 0.017
C -2.774 -0.947 0.286
C -1.889 -0.997 2.343
H 0.550 0.887 1.618
C -3.721 -0.620 1.201
C -0.254 -1.600 0.495
H -2.130 -0.765 -1.620
N 0.197 -1.603 3.454
O 1.529 -0.110 -3.719
C 0.363 0.338 -1.126
C 0.514 1.758 0.959
H 1.894 3.141 0.066
H -0.641 1.026 -2.761
H 0.644 -1.698 4.355
H 2.523 2.345 1.497
H -1.152 -0.045 4.077
H 1.441 -1.527 -0.641
H 0.123 -2.531 0.898
C -0.318 1.408 -0.273
C -1.556 -1.180 1.032
C 1.747 0.894 -1.532
H 3.598 1.529 -0.628
H -4.767 -0.388 1.129
H -3.785 -0.796 -1.443
H 3.305 0.492 -2.968
H 0.772 -0.974 2.908
C -1.140 -1.048 3.631

Harmonic vibrations (cm^-1): 34, 41, 63, 94, 97, 143, 148, 166, 178, 206, 231, 248, 280, 306, 321, 326, 336, 370, 388, 391, 415, 422, 436, 484, 489, 509, 550, 588, 599, 603, 632, 652, 669, 679, 705, 735, 778, 807, 818, 831, 852, 862, 869, 889, 918, 935, 979, 988, 998, 1004, 1010, 1038, 1047, 1079, 1084, 1093, 1111, 1115, 1119, 1136, 1158, 1159, 1168, 1185, 1186, 1207, 1238, 1246, 1259, 1281, 1292, 1298, 1307, 1320, 1325, 1331, 1344, 1370, 1373, 1380, 1388, 1392, 1401, 1417, 1430, 1447, 1478, 1485, 1489, 1492, 1497, 1504, 1508, 1513, 1519, 1608, 1654, 1662, 1692, 1710, 2973, 2989, 3000, 3007, 3020, 3024, 3032, 3041, 3066, 3066, 3076, 3087, 3096, 3113, 3132, 3149, 3171, 3284, 3402, 3475, 3504, 3592, 3608
Zero-point energy: 990 kJ/mol
Entropy at 298.15 K (vibrations below 60 cm^-1 counted as 60): 563.9 J/(mol K)
Rotational constants (GHz): 0.553, 0.263, 0.214

**NCc1onc2c1C[C@@H]2Cl, C6H7ClN2O**

17
C6H7ClN2O
H -2.379 1.674 -0.502
C 1.040 -0.025 1.208
Cl 3.129 -1.883 1.179
H -1.615 0.779 -1.803
C 1.891 -0.193 -0.727
H -2.646 -1.204 -0.934
N 0.181 0.160 2.166
C -1.954 0.708 -0.771
C 2.454 -0.305 0.746
C -0.762 0.441 0.088
H 2.342 0.602 -1.315
H 1.940 -1.135 -1.267
H 3.184 0.452 1.012
H -3.341 -0.364 0.266
C 0.542 0.123 -0.092
O -0.994 0.464 1.435
N -3.011 -0.294 -0.688

Harmonic vibrations (cm^-1): 40, 69, 154, 161, 209, 275, 304, 342, 424, 544, 598, 640, 696, 706, 744, 829, 864, 890, 910, 925, 988, 1052, 1086, 1113, 1123, 1203, 1210, 1242, 1260, 1266, 1375, 1395, 1413, 1476, 1487, 1572, 1669, 1679, 3068, 3086, 3119, 3133, 3151, 3504, 3589
Zero-point energy: 338 kJ/mol
Entropy at 298.15 K (vibrations below 60 cm^-1 counted as 60): 401.1 J/(mol K)
Rotational constants (GHz): 2.764, 0.612, 0.568

**NCc1oncc1O, C4H6N2O2**

14
C4H6N2O2
H -1.377 0.846 1.549
C -1.168 0.067 0.812
H 0.600 -1.786 -0.147
H -1.373 -1.692 1.851
C -0.178 0.567 -0.177
N -0.637 -1.176 1.390
O -0.175 1.876 -0.511
H 2.208 0.859 -2.352
C 1.393 0.937 -1.653
O 1.141 -1.387 -0.849
H -2.109 -0.169 0.313
N 0.824 2.098 -1.452
H 0.057 -0.958 2.094
C 0.794 -0.081 -0.868

Harmonic vibrations (cm^-1): 88, 199, 225, 295, 331, 402, 443, 613, 664, 693, 696, 730, 883, 896, 928, 942, 1003, 1061, 1146, 1180, 1217, 1251, 1332, 1344, 1424, 1486, 1512, 1557, 1658, 1706, 3030, 3075, 3260, 3511, 3599, 3632
Zero-point energy: 287 kJ/mol
Entropy at 298.15 K (vibrations below 60 cm^-1 counted as 60): 347.1 J/(mol K)
Rotational constants (GHz): 3.649, 1.933, 1.298

**NCc1scc(CNO)c1[N+](=O)[O-], C6H9N3O3S**

22
C6H9N3O3S
N -2.341 -2.705 0.380
H -0.220 2.548 -1.049
C -0.238 -0.178 -0.180
H -2.633 -3.672 0.339
N 1.817 2.444 -0.865
N -0.454 -0.314 -1.601
H 0.633 1.599 2.493
C -0.882 -2.637 0.416
O 0.156 0.444 -2.347
H 3.365 2.906 0.117
H -0.534 -3.266 1.236
H 1.903 1.670 -1.514
C 0.496 2.352 -0.253
S -0.065 -0.728 2.267
O 2.783 2.145 0.160
C 0.198 1.043 0.426
C -0.430 -1.232 0.681
O -1.229 -1.182 -1.990
H 0.416 3.151 0.482
H -0.398 -2.989 -0.499
C 0.320 0.862 1.773
H -2.663 -2.262 -0.471

Harmonic vibrations (cm^-1): 47, 64, 86, 111, 120, 176, 187, 228, 257, 278, 311, 338, 343, 375, 412, 465, 523, 554, 580, 651, 692, 778, 790, 794, 854, 862, 874, 908, 972, 991, 1045, 1062, 1091, 1147, 1182, 1200, 1240, 1290, 1326, 1346, 1382, 1388, 1428, 1439, 1472, 1496, 1506, 1508, 1557, 1603, 1659, 3021, 3073, 3087, 3126, 3251, 3502, 3504, 3591, 3837
Zero-point energy: 437 kJ/mol
Entropy at 298.15 K (vibrations below 60 cm^-1 counted as 60): 472.6 J/(mol K)
Rotational constants (GHz): 1.057, 0.572, 0.403

**NCc1scc2c3c(cnc12)C[C@@H](N)CC3, C12H15N3S**

31
C12H15N3S
N 0.603 0.238 2.078
C -0.338 -0.153 -0.617
H 2.278 1.169 -1.648
H 1.505 2.588 -0.964
C -0.900 -0.890 0.472
H 0.674 2.439 -4.515
H -2.471 -2.215 -0.374
N 1.237 2.327 -3.682
N 0.616 -1.853 4.590
H -0.932 -1.431 -2.208
C -0.737 -1.432 4.237
C -0.400 -0.655 1.795
C 0.459 1.691 -2.625
C -1.032 -1.419 2.764
H -0.881 -0.426 4.630
H -0.463 0.332 -4.022
H 1.527 3.255 -3.400
C -1.907 -1.838 0.462
H 0.963 -0.294 -3.207
H -1.451 -2.078 4.747
C 0.649 0.744 -0.313
C -0.843 -0.360 -2.016
H -1.857 0.046 -2.079
H 1.271 -1.229 4.134
S -2.211 -2.404 2.036
H 0.792 -2.777 4.217
H -0.455 2.248 -2.374
H 1.867 1.605 1.259
C 1.077 0.888 1.051
C 1.308 1.591 -1.368
C 0.053 0.293 -3.061

Harmonic vibrations (cm^-1): 47, 54, 89, 112, 145, 183, 197, 228, 246, 248, 308, 323, 335, 368, 371, 435, 457, 485, 498, 524, 552, 571, 602, 616, 680, 707, 774, 783, 817, 838, 860, 868, 906, 915, 923, 935, 955, 999, 1009, 1072, 1088, 1092, 1109, 1126, 1157, 1176, 1194, 1222, 1231, 1236, 1267, 1281, 1292, 1339, 1351, 1367, 1380, 1396, 1405, 1413, 1428, 1432, 1462, 1480, 1485, 1486, 1504, 1563, 1574, 1648, 1658, 1668, 2950, 3018, 3020, 3036, 3054, 3060, 3063, 3085, 3100, 3135, 3251, 3491, 3496, 3574, 3582
Zero-point energy: 679 kJ/mol
Entropy at 298.15 K (vibrations below 60 cm^-1 counted as 60): 496.0 J/(mol K)
Rotational constants (GHz): 1.142, 0.272, 0.226

**NCc1scnc1NC(=O)Nc1ccc2c(c1)CCCC2, C15H18N4OS**

39
C15H18N4OS
C 0.104 -2.431 -3.074
N 0.016 0.591 0.755
H -2.812 1.211 -2.815
H 3.253 -1.740 3.048
C 1.734 0.948 4.646
C -0.532 0.301 -0.504
O -1.034 2.566 1.275
H 0.815 3.928 5.757
H -1.941 -2.413 -5.851
C 1.253 1.927 5.671
C -1.556 1.036 -1.105
C -1.503 -0.466 -3.030
C 2.705 -0.878 3.391
H 0.257 2.552 3.285
C -2.018 0.639 -2.352
H 0.384 -1.760 -5.101
H 1.864 1.837 6.573
N 1.228 3.277 5.103
H 0.228 1.678 5.953
C -0.481 -1.200 -2.421
N 0.429 1.709 2.754
N 1.879 -0.206 2.634
H 2.169 3.594 4.910
C 1.326 0.833 3.336
H 0.784 -1.377 -0.703
H 1.181 -2.456 -2.900
C -1.683 -2.250 -4.805
H -0.310 -3.316 -2.581
H 0.091 -3.486 -4.951
C -0.202 -2.510 -4.564
H -1.968 1.894 -0.603
H -3.109 -0.666 -4.424
H -1.600 -0.135 -5.134
H -2.272 -2.956 -4.212
C -2.029 -0.824 -4.399
S 2.873 -0.288 4.980
C -0.011 -0.806 -1.171
H 0.745 -0.025 1.090
C -0.258 1.667 1.540

Harmonic vibrations (cm^-1): 16, 20, 54, 54, 77, 91, 102, 134, 141, 165, 178, 220, 250, 258, 306, 312, 321, 348, 367, 399, 435, 440, 449, 453, 511, 531, 572, 600, 612, 664, 677, 702, 708, 723, 741, 745, 764, 790, 800, 828, 833, 853, 861, 875, 883, 885, 922, 929, 952, 966, 985, 1008, 1037, 1052, 1087, 1104, 1107, 1147, 1157, 1158, 1184, 1195, 1206, 1229, 1265, 1279, 1286, 1296, 1305, 1322, 1330, 1338, 1365, 1374, 1382, 1392, 1403, 1433, 1451, 1456, 1458, 1480, 1487, 1496, 1506, 1514, 1548, 1602, 1621, 1654, 1655, 1668, 1764, 3007, 3012, 3015, 3023, 3029, 3054, 3067, 3069, 3082, 3084, 3147, 3165, 3240, 3254, 3492, 3504, 3538, 3596
Zero-point energy: 841 kJ/mol
Entropy at 298.15 K (vibrations below 60 cm^-1 counted as 60): 592.3 J/(mol K)
Rotational constants (GHz): 0.704, 0.113, 0.098